Conformers, computed (gas phase, atoms numbered as in the SMILES, hydrogens last, machine-learned potential, ±0.1 kcal/mol):

C#CCCO/C=C\O

conformer,shape,ΔE (kcal/mol)
1,C2-C3-C4-O5 59°; C3-C4-O5-C6 74°; C4-O5-C6-C7 -119°; C6-C7-O8-H16 4°,0.00
2,C2-C3-C4-O5 180°; C3-C4-O5-C6 73°; C4-O5-C6-C7 -143°; C6-C7-O8-H16 -1°,0.40
3,C2-C3-C4-O5 63°; C3-C4-O5-C6 -158°; C4-O5-C6-C7 113°; C6-C7-O8-H16 -2°,0.47
4,C2-C3-C4-O5 -180°; C3-C4-O5-C6 180°; C4-O5-C6-C7 180°; C6-C7-O8-H16 0°,0.79
5,C2-C3-C4-O5 65°; C3-C4-O5-C6 -174°; C4-O5-C6-C7 -150°; C6-C7-O8-H16 -1°,1.30

C#CCCO/C=C/S(C)(=O)=O

conformer,shape,ΔE (kcal/mol)
1,C2-C3-C4-O5 179°; C3-C4-O5-C6 -179°; C4-O5-C6-C7 -1°; C6-C7-S8-C9 111°,0.00
2,C2-C3-C4-O5 -67°; C3-C4-O5-C6 178°; C4-O5-C6-C7 0°; C6-C7-S8-C9 109°,0.65
3,C2-C3-C4-O5 -66°; C3-C4-O5-C6 178°; C4-O5-C6-C7 1°; C6-C7-S8-C9 -109°,0.85
4,C2-C3-C4-O5 -180°; C3-C4-O5-C6 -175°; C4-O5-C6-C7 -176°; C6-C7-S8-C9 111°,1.83

C#CCCO/C=C\S(C)(=O)=O

conformer,shape,ΔE (kcal/mol)
1,C2-C3-C4-O5 72°; C3-C4-O5-C6 -83°; C4-O5-C6-C7 160°; C6-C7-S8-C9 67°,0.00
2,C2-C3-C4-O5 -63°; C3-C4-O5-C6 169°; C4-O5-C6-C7 175°; C6-C7-S8-C9 62°,0.03
3,C2-C3-C4-O5 -65°; C3-C4-O5-C6 96°; C4-O5-C6-C7 -178°; C6-C7-S8-C9 62°,0.15
4,C2-C3-C4-O5 179°; C3-C4-O5-C6 174°; C4-O5-C6-C7 163°; C6-C7-S8-C9 64°,0.21
5,C2-C3-C4-O5 180°; C3-C4-O5-C6 83°; C4-O5-C6-C7 -177°; C6-C7-S8-C9 61°,0.69

C#CCCO/C=C/[S@@](C)=O

conformer,shape,ΔE (kcal/mol)
1,C2-C3-C4-O5 180°; C3-C4-O5-C6 -179°; C4-O5-C6-C7 0°; C6-C7-S8-C9 -118°,0.00
2,C2-C3-C4-O5 67°; C3-C4-O5-C6 -179°; C4-O5-C6-C7 0°; C6-C7-S8-C9 -116°,0.90
3,C2-C3-C4-O5 -178°; C3-C4-O5-C6 81°; C4-O5-C6-C7 0°; C6-C7-S8-C9 -117°,1.01
4,C2-C3-C4-O5 -179°; C3-C4-O5-C6 81°; C4-O5-C6-C7 -1°; C6-C7-S8-C9 129°,1.30
5,C2-C3-C4-O5 179°; C3-C4-O5-C6 172°; C4-O5-C6-C7 172°; C6-C7-S8-C9 -117°,1.65